Proton affinities (computed, isolated molecules, 298.15 K, from a machine-learned potential, ±0.02 eV)

**O=CNC(=O)NF**

| ion formed | atom | proton affinity (eV) |
| --- | --- | --- |
| O=C(NF)NC=[OH+] | O | 8.378 |

**CS(=O)C1=CC1CCO**

| ion formed | atom | proton affinity (eV) |
| --- | --- | --- |
| CS(=[OH+])C1=CC1CCO | O | 9.552 |

**CC(CO)CS**

| ion formed | atom | proton affinity (eV) |
| --- | --- | --- |
| CC(CO)C[SH2+] | S | 8.705 |
| CC(C[OH2+])CS | O | 8.665 |

**FC(F)c1cnncn1**

| ion formed | atom | proton affinity (eV) |
| --- | --- | --- |
| FC(F)c1cn[nH+]cn1 | N | 8.778 |
| FC(F)c1c[nH+]ncn1 | N | 8.686 |
| FC(F)c1cnnc[nH+]1 | N | 8.322 |

**CC=CCO**

| ion formed | atom | proton affinity (eV) |
| --- | --- | --- |
| CC=CC[OH2+] | O | 8.272 |

**CC(O)C(O)C1CC1**

| ion formed | atom | proton affinity (eV) |
| --- | --- | --- |
| CC(O)C([OH2+])C1CC1 | O | 8.705 |
| CC([OH2+])C(O)C1CC1 | O | 8.640 |

**Oc1ncc(Cl)cn1**

| ion formed | atom | proton affinity (eV) |
| --- | --- | --- |
| Oc1ncc(Cl)c[nH+]1 | N | 9.079 |
| [OH2+]c1ncc(Cl)cn1 | O | 7.430 |

**CN(C)C(C)(N)O**

| ion formed | atom | proton affinity (eV) |
| --- | --- | --- |
| C[NH+](C)C(C)(N)O | N | 9.982 |
| CN(C)C(C)([NH3+])O | N | 9.546 |

**CC(=O)c1cc(F)on1**

| ion formed | atom | proton affinity (eV) |
| --- | --- | --- |
| CC(=O)c1cc(F)o[nH+]1 | N | 8.455 |
| CC(=[OH+])c1cc(F)on1 | O | 8.231 |

**NCn1nnnc1NN**

| ion formed | atom | proton affinity (eV) |
| --- | --- | --- |
| NCn1nn[nH+]c1NN | N | 9.788 |
| NCn1n[nH+]nc1NN | N | 9.428 |
| NCn1[nH+]nnc1NN | N | 9.115 |
| NNc1nnnn1C[NH3+] | N | 9.093 |
| NCn1nnnc1N[NH3+] | N | 8.976 |
| NCn1nnnc1[NH2+]N | N | 8.631 |

**O=CCCCC1CC1**

| ion formed | atom | proton affinity (eV) |
| --- | --- | --- |
| [OH+]=CCCCC1CC1 | O | 8.421 |